Isomers, computed (gas phase, 298.15 K):

**C11H14ClN (±0.01 eV)**

isomer: enthalpy above the lowest of these (eV)
- C/N=C(/CCl)CCc1ccccc1: 0.000
- C/N=C(\CCl)CCc1ccccc1: 0.061

**C12H12O3 (±0.011 eV)**

- O=C(O)C/C=C/C=C/C=C\c1ccco1: 0.073
- O=C(O)C/C=C/C=C/C=C/c1ccco1: 0.000
- O=C(O)C/C=C/C=C\C=C\c1ccco1: 0.061
- O=C(O)C/C=C/C=C\C=C/c1ccco1: 0.157

**C18H29N3 (±0.013 eV)**

- c1c[nH]c(NC[C@]23CCCNCC[C@@H]2[C@H]2CCC[C@@H]2C3)c1: 0.284
- c1c[nH]c(NC[C@]23CCCNCC[C@H]2[C@H]2CCC[C@@H]2C3)c1: 0.468
- c1c[nH]c(NC[C@]23CCCNCC[C@H]2[C@@H]2CCC[C@H]2C3)c1: 0.190
- c1c[nH]c(NC[C@]23CCCNCC[C@@H]2[C@H]2CCC[C@H]2C3)c1: 0.000

**C11H14N2O (±0.03 eV)**

- O=C(NC1CCCC1)c1ccccn1: 0.000
- Cc1cc2nonc2cc1C(C)(C)C: 2.931

**C12H18O (±0.02 eV)**

- C=CC[C@H](C=C)OC/C=C/C(=C)C: 2.507
- CCCOc1cccc(C(C)C)c1: 0.000

**C13H14O (±0.03 eV)**

- C=C(/C=C/Oc1ccccc1)C1CC1: 1.902
- O=C[C@H]1C=CCC[C@@H]1c1ccccc1: 0.255
- C=C/C=C/C(=C)c1ccc(OC)cc1: 1.511
- C=CCC(=O)c1cccc(C2CC2)c1: 1.086
- CC(C)c1ccc(-c2ccco2)cc1: 0.000